Conformers (computed, gas phase, atoms numbered as in the SMILES, hydrogens last, ±0.4 kJ/mol)

C1C[C@H]2C[C@H]3CCCN[C@H]3C[C@H]2C1

conformer: shape, ΔE (kJ/mol)
1: C2 on C3 equatorial; C6 on C5 equatorial; N9 on C10 axial; C13 on C12 axial; C4 on C5 axial; C11 on C10 equatorial, 0.00
2: differs in other angles, 12.30
3: differs in other angles, 17.75
4: differs in other angles, 22.14
5: differs in other angles, 29.30

C1C[C@H]2C[C@H]3CCCN[C@H]3C[C@@H]2C1

1: C2 on C3 equatorial; C6 on C5 equatorial; N9 on C10 axial; C13 on C12 equatorial; C4 on C5 axial; C11 on C10 equatorial, 0.00
2: differs in other angles, 22.94
3: differs in other angles, 27.06

C1C[C@H]2C[C@H]3NCCC[C@@H]3C[C@H]2C1

1: C2 on C3 equatorial; N6 on C5 equatorial; C9 on C10 equatorial; C13 on C12 axial; C4 on C5 equatorial; C11 on C10 equatorial, 0.00
2: differs in other angles, 19.45
3: differs in other angles, 23.04
4: differs in other angles, 23.25
5: differs in other angles, 27.31

C1C[C@H]2C[C@H]3CCN[C@]23C1

1: differs in other angles, 0.00
2: differs in other angles, 3.90